Computed heats of reaction (isolated molecules, 298.15 K, ±3 kJ/mol)

| reaction | type | ΔH (kJ/mol) | Gibbs energy of reaction (kJ/mol) |
| --- | --- | --- | --- |
| COc1c[nH]c2cc(C)ccc12 + chlorine, ClCl ⇌ COc1c[nH]c2c(Cl)c(C)ccc12 + hydrogen chloride, Cl | chlorination of the aromatic ring | -130.7 | -126.6 |
| COc1c[nH]c2cc(C)ccc12 + chlorine, ClCl ⇌ Cc1ccc2c(OCCl)c[nH]c2c1 + hydrogen chloride, Cl | chlorination of a saturated carbon | -128.6 | -124.4 |
| CC(C)C(CO)CCc1ccccc1 + methane, C ⇌ CC(C)CCCc1ccccc1 + ethanol, CCO | exchange of groups with methane | 8.5 | -3.0 |
| CC(C)C(CO)CCc1ccccc1 ⇌ CC(C)C(C=O)CCc1ccccc1 + hydrogen, [H][H] | loss of hydrogen from the alcohol | 61.0 | 24.3 |
| c1ccc(Oc2ccncn2)cc1 + chlorine, ClCl ⇌ Clc1cncnc1Oc1ccccc1 + hydrogen chloride, Cl | chlorination of the aromatic ring | -109.8 | -107.3 |
| c1ccc(Oc2ccncn2)cc1 + chlorine, ClCl ⇌ Clc1ccccc1Oc1ccncn1 + hydrogen chloride, Cl | chlorination of the aromatic ring | -119.7 | -116.3 |
| N#CC1CC(=O)N(C=O)C1 + methane, C ⇌ hydrogen cyanide, C#N + CC1CC(=O)N(C=O)C1 | exchange of groups with methane | 21.2 | 20.2 |
| N#CC1CC(=O)N(C=O)C1 + hydrogen peroxide, OO ⇌ N#CC1CC(=O)N(C(=O)O)C1 + water, O | oxidation of the C(=O)-H group with hydrogen peroxide | -354.2 | -346.1 |